Enthalpies of isomers of C12H18OSSi, computed (isolated molecules, 298.15 K, ±1 kJ/mol):

isomer: relative enthalpy (kJ/mol)
- C[Si](C)(C)[C@@H]1CC[C@H](c2cccs2)C1=O: 0
- C[Si](C)(C)[C@@H]1CC[C@@H](c2cccs2)C1=O: 5